Geometry and vibrations, calculated (gas phase, Å, at the energy minimum)

C=CC[C@@](O)(C#N)C(C)=O, C7H9NO2

Harmonic vibrations (cm^-1): 72, 83, 100, 118, 136, 143, 226, 267, 327, 383, 417, 426, 482, 494, 554, 580, 606, 653, 738, 891, 950, 951, 987, 1009, 1022, 1038, 1090, 1135, 1184, 1229, 1297, 1314, 1340, 1402, 1422, 1459, 1471, 1484, 1489, 1694, 1783, 2281, 3052, 3054, 3107, 3128, 3142, 3171, 3177, 3239, 3668
Zero-point energy: 93.6 kcal/mol
Entropy at 298.15 K (vibrations below 60 cm^-1 counted as 60): 429.3 J/(mol K)
Rotational constants (GHz): 1.691, 1.085, 0.976

19
C7H9NO2
C 0.903 0.264 -2.404
C 1.348 0.118 -1.157
C 0.839 0.913 0.002
C 0.328 0.001 1.133
O 1.391 -0.724 1.671
C -0.306 0.839 2.176
N -0.834 1.510 2.957
C -0.746 -0.984 0.608
C -1.969 -0.425 -0.047
O -0.532 -2.166 0.740
H 0.141 0.993 -2.648
H 1.299 -0.329 -3.215
H 2.118 -0.612 -0.938
H 1.640 1.511 0.441
H 0.048 1.595 -0.311
H 1.110 -1.652 1.649
H -2.706 -1.212 -0.164
H -2.379 0.399 0.536
H -1.693 -0.040 -1.029

C=CC[C@@](O)(C#N)CC(=O)O, C7H9NO3

Harmonic vibrations (cm^-1): 45, 73, 74, 91, 139, 175, 211, 251, 346, 352, 400, 422, 441, 534, 568, 587, 623, 638, 674, 724, 767, 880, 925, 937, 950, 968, 1028, 1057, 1098, 1134, 1185, 1191, 1244, 1305, 1312, 1324, 1345, 1422, 1438, 1457, 1464, 1489, 1696, 1798, 2281, 3053, 3062, 3107, 3131, 3144, 3158, 3239, 3710, 3758
Zero-point energy: 97.8 kcal/mol
Entropy at 298.15 K (vibrations below 60 cm^-1 counted as 60): 443.6 J/(mol K)
Rotational constants (GHz): 1.522, 0.773, 0.677

20
C7H9NO3
C 2.578 -0.366 1.490
C 2.060 -0.493 0.270
C 1.382 0.621 -0.464
C -0.085 0.344 -0.805
O -0.530 1.449 -1.552
C -0.167 -0.899 -1.617
N -0.213 -1.885 -2.221
C -0.913 0.153 0.469
C -2.379 -0.020 0.185
O -2.935 0.316 -0.833
O -3.030 -0.575 1.214
H 3.072 -1.192 1.980
H 2.532 0.575 2.024
H 2.128 -1.445 -0.244
H 1.403 1.539 0.123
H 1.887 0.821 -1.411
H -1.477 1.320 -1.701
H -0.800 1.049 1.083
H -0.551 -0.692 1.050
H -3.962 -0.621 0.963

C=CC[C@@](O)(C#N)CC1CCC1, C10H15NO

Harmonic vibrations (cm^-1): 41, 67, 79, 105, 112, 157, 174, 188, 245, 293, 331, 384, 420, 427, 436, 440, 570, 594, 634, 712, 751, 777, 798, 876, 908, 915, 941, 950, 957, 967, 988, 1014, 1033, 1053, 1082, 1110, 1143, 1175, 1192, 1211, 1232, 1260, 1267, 1268, 1279, 1293, 1304, 1322, 1331, 1355, 1396, 1419, 1456, 1470, 1482, 1484, 1491, 1517, 1690, 2279, 3029, 3048, 3049, 3057, 3069, 3073, 3086, 3106, 3113, 3125, 3137, 3142, 3161, 3238, 3768
Zero-point energy: 145.9 kcal/mol
Entropy at 298.15 K (vibrations below 60 cm^-1 counted as 60): 467.7 J/(mol K)
Rotational constants (GHz): 2.083, 0.498, 0.446

27
C10H15NO
C -4.234 0.774 -0.575
C -3.294 -0.139 -0.819
C -1.901 0.202 -1.248
C -0.888 0.016 -0.104
O -1.224 0.839 0.994
C -0.915 -1.411 0.313
N -0.980 -2.527 0.609
C 0.515 0.410 -0.552
C 1.581 0.278 0.514
C 2.151 -1.117 0.876
C 3.542 -0.460 1.001
C 3.016 0.704 0.133
H -5.221 0.489 -0.240
H -4.042 1.829 -0.722
H -3.514 -1.189 -0.664
H -1.592 -0.423 -2.088
H -1.842 1.247 -1.552
H -2.173 0.756 1.144
H 0.449 1.451 -0.879
H 0.784 -0.195 -1.422
H 1.267 0.799 1.418
H 2.106 -1.786 0.016
H 1.739 -1.631 1.740
H 4.402 -1.016 0.639
H 3.732 -0.133 2.022
H 3.330 1.717 0.376
H 3.203 0.516 -0.926

C=CC[C@@](O)(C#N)C[C@@H]1CO1, C8H11NO2

Harmonic vibrations (cm^-1): 41, 73, 88, 132, 144, 186, 224, 256, 312, 353, 384, 417, 441, 508, 575, 597, 649, 719, 738, 792, 853, 895, 915, 945, 952, 968, 1029, 1036, 1068, 1092, 1121, 1136, 1178, 1185, 1200, 1266, 1300, 1314, 1319, 1361, 1382, 1453, 1458, 1460, 1475, 1481, 1546, 1694, 2277, 3047, 3050, 3099, 3102, 3134, 3139, 3142, 3180, 3237, 3239, 3642
Zero-point energy: 112.9 kcal/mol
Entropy at 298.15 K (vibrations below 60 cm^-1 counted as 60): 437.6 J/(mol K)
Rotational constants (GHz): 1.659, 0.806, 0.652

22
C8H11NO2
C 1.858 -1.803 -2.124
C 1.705 -0.577 -1.625
C 0.430 0.199 -1.708
C -0.098 0.625 -0.327
O 0.890 1.438 0.260
C -1.336 1.414 -0.572
N -2.304 2.014 -0.780
C -0.422 -0.599 0.534
C -0.824 -0.351 1.966
C -1.538 0.820 2.474
O -0.118 0.678 2.684
H 1.042 -2.317 -2.616
H 2.806 -2.318 -2.064
H 2.535 -0.082 -1.139
H -0.340 -0.376 -2.222
H 0.593 1.119 -2.273
H 0.736 1.439 1.217
H 0.474 -1.222 0.538
H -1.212 -1.176 0.049
H -0.927 -1.262 2.544
H -1.822 1.623 1.810
H -2.128 0.715 3.374

C=CC[C@@](O)(C#N)C[C@H]1CO1, C8H11NO2

Harmonic vibrations (cm^-1): 57, 72, 83, 109, 138, 173, 210, 238, 334, 372, 384, 412, 436, 476, 517, 575, 606, 709, 729, 787, 873, 891, 934, 947, 956, 969, 1024, 1034, 1078, 1096, 1122, 1162, 1169, 1185, 1199, 1259, 1288, 1302, 1324, 1330, 1345, 1437, 1454, 1463, 1473, 1488, 1534, 1696, 2280, 3050, 3053, 3105, 3110, 3121, 3143, 3154, 3158, 3220, 3238, 3733
Zero-point energy: 112.7 kcal/mol
Entropy at 298.15 K (vibrations below 60 cm^-1 counted as 60): 442.9 J/(mol K)
Rotational constants (GHz): 1.677, 0.733, 0.653

22
C8H11NO2
C 1.226 2.467 1.755
C 1.152 2.142 0.466
C -0.129 1.826 -0.240
C -0.208 0.396 -0.785
O -1.398 0.326 -1.536
C 0.965 0.147 -1.667
N 1.896 -0.057 -2.322
C -0.206 -0.641 0.344
C -0.175 -2.049 -0.175
C -1.110 -3.061 0.307
O -1.320 -2.436 -0.964
H 0.339 2.521 2.373
H 2.172 2.699 2.222
H 2.058 2.102 -0.128
H -0.271 2.491 -1.093
H -0.981 1.956 0.428
H -1.647 -0.604 -1.615
H 0.656 -0.472 0.991
H -1.113 -0.472 0.925
H 0.762 -2.383 -0.605
H -0.842 -4.107 0.249
H -1.827 -2.790 1.071

C=CC[C@@](O)(C#N)Cc1ccc(OC)cc1, C13H15NO2

Harmonic vibrations (cm^-1): 28, 47, 57, 89, 95, 103, 142, 162, 168, 238, 250, 265, 296, 343, 346, 385, 413, 425, 429, 442, 468, 526, 554, 571, 619, 646, 665, 737, 751, 782, 829, 841, 864, 887, 919, 955, 955, 975, 977, 1029, 1032, 1040, 1075, 1082, 1106, 1135, 1170, 1183, 1200, 1213, 1233, 1253, 1286, 1296, 1312, 1331, 1339, 1354, 1356, 1398, 1455, 1458, 1480, 1482, 1491, 1507, 1518, 1558, 1629, 1666, 1690, 2279, 3023, 3050, 3058, 3092, 3107, 3111, 3142, 3159, 3160, 3171, 3186, 3206, 3222, 3238, 3763
Zero-point energy: 159.5 kcal/mol
Entropy at 298.15 K (vibrations below 60 cm^-1 counted as 60): 529.8 J/(mol K)
Rotational constants (GHz): 1.077, 0.260, 0.249

31
C13H15NO2
C -2.153 -2.360 -3.508
C -1.282 -1.508 -2.966
C -1.141 -1.291 -1.492
C 0.126 -1.965 -0.945
O 0.100 -3.356 -1.189
C 1.315 -1.370 -1.610
N 2.234 -0.910 -2.139
C 0.257 -1.814 0.577
C 0.267 -0.394 1.067
C -0.902 0.201 1.551
C -0.916 1.516 1.980
C 0.254 2.276 1.934
O 0.143 3.557 2.373
C 1.313 4.351 2.334
C 1.431 1.702 1.465
C 1.426 0.374 1.040
H -2.206 -2.503 -4.578
H -2.849 -2.917 -2.894
H -0.600 -0.960 -3.606
H -1.099 -0.227 -1.259
H -1.987 -1.729 -0.960
H -0.181 -3.489 -2.102
H 1.165 -2.338 0.875
H -0.587 -2.358 1.002
H -1.816 -0.379 1.597
H -1.818 1.975 2.358
H 1.685 4.455 1.313
H 1.024 5.325 2.714
H 2.097 3.932 2.965
H 2.351 2.264 1.424
H 2.348 -0.060 0.676